# Geometry, computed (gas phase, Å, at the energy minimum)

## c1ccc(O[C@@H]2CC[C@H](c3ccncc3)C2)cc1, C16H17NO

Rotational constants (GHz): 0.642, 0.290, 0.228

35
C16H17NO
H 0.38 1.89 -4.46
C -1.99 2.63 -2.17
C 0.01 1.85 -1.10
H -0.40 -5.40 0.98
C -1.40 2.49 -3.42
H -1.48 0.54 2.20
H 2.15 -0.69 2.88
H 1.00 1.46 3.25
H -1.95 2.73 -4.32
C 0.20 1.52 1.27
H 1.63 1.33 -2.40
O 0.79 1.51 -0.03
C 1.34 1.25 2.24
C -0.73 0.31 1.45
C 0.39 -3.08 -1.13
C -0.16 -3.33 1.50
H -1.79 2.43 -0.05
C 0.14 -2.06 1.03
H 2.21 1.87 2.03
H -0.39 -3.48 2.55
C 0.42 -1.94 -0.34
C -0.09 2.02 -3.50
C -0.17 -4.41 0.62
H -1.25 0.08 0.53
C 0.18 -0.86 1.93
H -0.29 2.48 1.44
H -3.01 2.99 -2.10
H 0.66 -0.98 -0.77
C -1.30 2.31 -1.01
N 0.10 -4.30 -0.68
C 1.59 -0.25 2.06
C 0.61 1.70 -2.35
H 2.15 -0.42 1.14
H -0.16 -1.17 2.92
H 0.60 -3.01 -2.19

## c1coc([C@@H]2CC[C@@H]([C@@H]3CO3)C2)c1, C11H14O2

Rotational constants (GHz): 2.060, 0.397, 0.377

27
C11H14O2
H 0.79 -3.67 3.65
C 0.47 -2.87 3.00
C 0.02 -0.24 -0.76
H -1.10 2.45 -2.77
H -0.81 0.83 -4.64
H -0.64 3.01 -0.04
C -0.68 1.09 -1.11
O 0.66 1.37 -3.19
C 0.69 -0.03 0.62
H 0.94 2.41 -0.58
C 0.16 1.33 1.12
H 0.84 1.80 1.83
H -0.34 -0.49 -3.45
C -0.61 1.51 -2.55
C 1.31 -1.99 2.23
H -0.80 1.18 1.61
C -0.80 -2.49 2.75
H -0.69 -1.06 -0.74
C 0.47 -1.15 1.57
O -0.83 -1.44 1.88
H 0.78 -0.47 -1.51
C -0.03 2.12 -0.17
H -1.74 1.01 -0.84
C -0.44 0.57 -3.65
H 1.77 0.05 0.48
H -1.76 -2.85 3.09
H 2.38 -1.98 2.17

## c1coc([C@@H]2CC[C@H]([C@@H]3CO3)C2)c1, C11H14O2

Rotational constants (GHz): 2.040, 0.398, 0.368

27
C11H14O2
C 0.61 -0.81 -0.14
C 0.70 3.04 -1.95
H -2.05 -1.99 0.41
C 0.50 -0.92 2.36
H 2.02 -2.48 2.67
H 1.29 -0.02 0.20
H -0.92 -0.90 -1.66
H 2.26 -0.98 3.70
C -0.53 -0.17 -0.95
C -1.56 -1.18 0.95
C 1.60 -1.57 3.07
C -0.05 -1.49 1.08
O 0.39 2.08 -1.04
H 0.12 -2.56 1.10
H -1.33 0.96 0.70
H -2.59 0.28 -0.33
H 0.37 0.15 2.50
H 1.20 -1.50 -0.74
C -1.61 0.09 0.11
H -2.04 -1.09 1.92
C -0.12 1.02 -1.74
C -0.13 1.31 -3.07
H 1.12 3.95 -1.55
O 0.25 -1.68 3.55
H 0.56 3.19 -4.11
H -0.48 0.65 -3.85
C 0.41 2.63 -3.20